Computed isomers of C13H15F3N4OS (gas phase, 298.15 K, ±0.04 eV)

isomer	ΔH relative to the lowest isomer listed (eV)
CC(C)n1nc2c(n1)[C@H](Oc1ccns1)C[C@@H](C(F)(F)F)C2	0.000
O=C(c1nnns1)N1C[C@H]2CC[C@H]3[C@H](C[C@H]3C(F)(F)F)[C@H]2C1	0.580
Cc1ccnc(OC(F)(F)F)c1/C=C(S)\N=C/[C@H]1C[C@H]1NN	1.774